Heats of reaction (computed, isolated molecules, 298.15 K, machine-learned potential, ±0.6 kcal/mol)

reaction	reaction enthalpy (kcal/mol)	ΔG (kcal/mol)
NCCC=CC(=O)CO + methane, C ⇌ CCC=CC(=O)CO + methylamine, CN	4.9	3.0
NCCC=CC(=O)CO + water, O ⇌ NCCC=CC(O)(O)CO	-3.8	8.0
NCCC=CC(=O)CO + hydrogen, [H][H] ⇌ NCCC=CC(O)CO	-11.6	-2.9
NCCC=CC(=O)CO + hydrogen bromide, Br ⇌ NCCC(Br)CC(=O)CO	-16.1	-4.6
NCCC=CC(=O)CO + methylamine, CN ⇌ CN=C(C=CCCN)CO + water, O	0.4	2.1
NCCC=CC(=O)CO + bromine, BrBr ⇌ NCCC(Br)C(Br)C(=O)CO	-22.8	-10.9
NCCC=CC(=O)CO + hydrogen chloride, Cl ⇌ NCCC(Cl)CC(=O)CO	-12.8	-1.8
NCCC=CC(=O)CO + 1,3-butadiene, C=CC=C ⇌ NCCC1CC=CCC1C(=O)CO	-36.1	-20.8
NCCC=CC(=O)CS + 1,3-butadiene, C=CC=C ⇌ NCCC1CC=CCC1C(=O)CS	-37.3	-21.2
NCCC=CC(=O)CS + water, O ⇌ NCCCC(O)C(=O)CS	-9.8	3.2
NCCC=CC(=O)CS + methanol, CO ⇌ COC(O)(C=CCCN)CS	-9.5	3.6
NCCC=CC(=O)CS + chlorine, ClCl ⇌ NCC(Cl)C=CC(=O)CS + hydrogen chloride, Cl	-29.5	-28.7
NCCC=CC(=O)CS + methane, C ⇌ CC=CCCN + O=CCS	10.6	8.2
NCCC=CC(=O)CS + bromine, BrBr ⇌ NCCC(Br)C(Br)C(=O)CS	-24.8	-12.5
NCCC=CC(=O)CS + chlorine, ClCl ⇌ NC(Cl)CC=CC(=O)CS + hydrogen chloride, Cl	-35.0	-34.2
NCCC=CC(=O)CS + water, O ⇌ NCCC=CC(O)(O)CS	-6.2	6.1
O=C(C=CCBr)CS + methane, C ⇌ bromomethane, CBr + CC=CC(=O)CS	2.2	0.6
O=C(C=CCBr)CS + chlorine, ClCl ⇌ O=C(C=CC(Cl)Br)CS + hydrogen chloride, Cl	-24.6	-23.8
O=C(C=CCBr)CS + 1,3-butadiene, C=CC=C ⇌ O=C(CS)C1CC=CCC1CBr	-39.5	-23.9
O=C(C=CCBr)CS + hydrogen chloride, Cl ⇌ O=C(CS)C(Cl)CCBr	-13.4	-2.1
O=C(C=CCBr)CS + hydrogen bromide, Br ⇌ O=C(CS)CC(Br)CBr	-16.0	-4.4
O=C(C=CCBr)CS + methanol, CO ⇌ COC(O)(C=CCBr)CS	-11.3	2.3
O=C(C=CCBr)CS + hydrogen, [H][H] ⇌ O=C(CS)CCCBr	-29.8	-20.6
O=C(C=CCBr)CS + hydrogen chloride, Cl ⇌ O=C(C=CCCl)CS + hydrogen bromide, Br	2.8	2.6
O=C(C=CCCO)CO + 1,3-butadiene, C=CC=C ⇌ O=C(CO)C1CC=CCC1CCO	-37.3	-21.5
O=C(C=CCCO)CO + hydroxylamine, NO ⇌ OCCC=CC(CO)=NO + water, O	-8.9	-7.3
O=C(C=CCCO)CO + hydrogen bromide, Br ⇌ O=C(CO)C(Br)CCCO	-13.2	-1.3
O=C(C=CCCO)CO ⇌ O=CC(=O)C=CCCO + hydrogen, [H][H]	24.0	15.1
O=C(C=CCCO)CO + hydrogen chloride, Cl ⇌ O=C(CO)C(Cl)CCCO	-9.8	1.1
O=C(C=CCCO)CO + bromine, BrBr ⇌ O=C(CO)C(Br)C(Br)CCO	-23.4	-10.5
O=C(C=CCCO)CO + water, O ⇌ O=C(CO)CC(O)CCO	-11.1	1.0
O=C(C=CCCO)CO + methane, C ⇌ CC=CC(=O)CO + ethanol, CCO	2.4	0.2